# Reaction energies, computed (isolated molecules, 298.15 K, ±3 kJ/mol)

| reaction | type | reaction enthalpy (kJ/mol) | ΔG (kJ/mol) |
| --- | --- | --- | --- |
| CCc1cccc(N)c1 + chlorine, ClCl ⇌ CCc1cccc(N)c1Cl + hydrogen chloride, Cl | chlorination of the aromatic ring | -129.9 | -125.6 |
| CCc1cccc(N)c1 + nitric acid, O[N+](=O)[O-] ⇌ CCc1ccc([N+](=O)[O-])c(N)c1 + water, O | nitration of the aromatic ring with nitric acid | -138.9 | -132.6 |
| CCc1cccc(N)c1 + chlorine, ClCl ⇌ CC(Cl)c1cccc(N)c1 + hydrogen chloride, Cl | chlorination of a saturated carbon | -127.7 | -124.0 |
| CCc1cccc(N)c1 + nitric acid, O[N+](=O)[O-] ⇌ CCc1cc(N)ccc1[N+](=O)[O-] + water, O | nitration of the aromatic ring with nitric acid | -126.7 | -118.4 |
| CCc1cccc(O)c1 + chlorine, ClCl ⇌ CCc1cccc(O)c1Cl + hydrogen chloride, Cl | chlorination of the aromatic ring | -131.0 | -126.6 |
| CCc1cccc(O)c1 + nitric acid, O[N+](=O)[O-] ⇌ CCc1cc(O)ccc1[N+](=O)[O-] + water, O | nitration of the aromatic ring with nitric acid | -121.8 | -113.7 |
| CCc1cccc(O)c1 + chlorine, ClCl ⇌ CC(Cl)c1cccc(O)c1 + hydrogen chloride, Cl | chlorination of a saturated carbon | -126.6 | -122.9 |
| CCc1cccc(O)c1 + chlorine, ClCl ⇌ Oc1cccc(CCCl)c1 + hydrogen chloride, Cl | chlorination of a saturated carbon | -120.9 | -119.2 |
| COc1cccc(F)c1 + nitric acid, O[N+](=O)[O-] ⇌ COc1ccc([N+](=O)[O-])c(F)c1 + water, O | nitration of the aromatic ring with nitric acid | -101.8 | -96.2 |
| COc1cccc(F)c1 + chlorine, ClCl ⇌ COc1cccc(F)c1Cl + hydrogen chloride, Cl | chlorination of the aromatic ring | -104.2 | -101.9 |
| COc1cccc(F)c1 + chlorine, ClCl ⇌ COc1ccc(Cl)c(F)c1 + hydrogen chloride, Cl | chlorination of the aromatic ring | -110.2 | -108.2 |
| COc1cccc(F)c1 + chlorine, ClCl ⇌ Fc1cccc(OCCl)c1 + hydrogen chloride, Cl | chlorination of a saturated carbon | -124.3 | -121.7 |
| COc1cccc(N)c1 + chlorine, ClCl ⇌ COc1cccc(N)c1Cl + hydrogen chloride, Cl | chlorination of the aromatic ring | -121.0 | -117.9 |
| COc1cccc(N)c1 + nitric acid, O[N+](=O)[O-] ⇌ COc1cc(N)cc([N+](=O)[O-])c1 + water, O | nitration of the aromatic ring with nitric acid | -132.0 | -126.1 |
| COc1cccc(N)c1 + nitric acid, O[N+](=O)[O-] ⇌ COc1cccc(N)c1[N+](=O)[O-] + water, O | nitration of the aromatic ring with nitric acid | -111.4 | -104.4 |
| COc1cccc(N)c1 + chlorine, ClCl ⇌ COc1cc(N)cc(Cl)c1 + hydrogen chloride, Cl | chlorination of the aromatic ring | -124.8 | -122.8 |
| CSc1cccc(F)c1 + chlorine, ClCl ⇌ Fc1cccc(SCCl)c1 + hydrogen chloride, Cl | chlorination of a saturated carbon | -107.9 | -105.6 |
| CSc1cccc(F)c1 + nitric acid, O[N+](=O)[O-] ⇌ CSc1cccc(F)c1[N+](=O)[O-] + water, O | nitration of the aromatic ring with nitric acid | -85.3 | -81.0 |
| CSc1cccc(F)c1 + chlorine, ClCl ⇌ CSc1cc(F)ccc1Cl + hydrogen chloride, Cl | chlorination of the aromatic ring | -110.9 | -109.2 |
| CSc1cccc(F)c1 + hydrogen peroxide, OO ⇌ CS(=O)c1cccc(F)c1 + water, O | oxidation of the sulfur atom with hydrogen peroxide | -209.5 | -203.6 |
| CSc1cccc(N)c1 + nitric acid, O[N+](=O)[O-] ⇌ CSc1cc(N)ccc1[N+](=O)[O-] + water, O | nitration of the aromatic ring with nitric acid | -114.5 | -107.1 |
| CSc1cccc(N)c1 + chlorine, ClCl ⇌ CSc1cc(N)cc(Cl)c1 + hydrogen chloride, Cl | chlorination of the aromatic ring | -128.8 | -125.4 |
| CSc1cccc(N)c1 + nitric acid, O[N+](=O)[O-] ⇌ CSc1ccc([N+](=O)[O-])c(N)c1 + water, O | nitration of the aromatic ring with nitric acid | -143.2 | -135.1 |
| CSc1cccc(N)c1 + chlorine, ClCl ⇌ Nc1cccc(SCCl)c1 + hydrogen chloride, Cl | chlorination of a saturated carbon | -114.6 | -111.0 |
| Cc1cccc(C#N)c1 + methane, C ⇌ hydrogen cyanide, C#N + Cc1cccc(C)c1 | exchange of groups with methane | 39.2 | 34.7 |
| Cc1cccc(C#N)c1 + water, O ⇌ Cc1cccc(C(N)=O)c1 | addition of water to the C≡N bond | -72.1 | -24.7 |
| Cc1cccc(C#N)c1 + nitric acid, O[N+](=O)[O-] ⇌ Cc1cccc(C#N)c1[N+](=O)[O-] + water, O | nitration of the aromatic ring with nitric acid | -93.1 | -87.5 |
| Cc1cccc(C#N)c1 + chlorine, ClCl ⇌ Cc1cccc(C#N)c1Cl + hydrogen chloride, Cl | chlorination of the aromatic ring | -117.3 | -112.3 |
| Cc1cccc(CO)c1 + chlorine, ClCl ⇌ Cc1cc(Cl)cc(CO)c1 + hydrogen chloride, Cl | chlorination of the aromatic ring | -121.3 | -119.6 |
| Cc1cccc(CO)c1 + nitric acid, O[N+](=O)[O-] ⇌ Cc1cc(CO)cc([N+](=O)[O-])c1 + water, O | nitration of the aromatic ring with nitric acid | -129.0 | -123.0 |
| Cc1cccc(CO)c1 + methane, C ⇌ methanol, CO + Cc1cccc(C)c1 | exchange of groups with methane | 19.8 | 9.9 |
| Cc1cccc(CO)c1 + nitric acid, O[N+](=O)[O-] ⇌ Cc1cc(CO)ccc1[N+](=O)[O-] + water, O | nitration of the aromatic ring with nitric acid | -119.3 | -110.4 |